Geometry (computed, isolated molecules, Å, at the energy minimum)

26
C9H10N6O
N -0.295 -0.075 -0.159
N -0.128 -3.263 2.604
H 0.684 4.523 1.535
N -0.325 3.461 -1.146
C 0.742 -4.226 2.282
H 2.044 -3.278 -0.519
N 1.521 -4.281 1.205
H 0.452 0.782 -1.948
C 0.421 2.566 0.736
H -2.445 1.224 -1.144
C 0.475 -1.067 -0.358
C -1.675 0.959 -1.874
C -0.217 -2.249 1.749
C -0.308 0.960 -1.176
O -1.689 1.807 -2.995
C -0.056 2.280 -0.518
N -0.040 4.453 -0.352
H 0.820 -5.052 2.976
H -0.914 -1.455 1.982
H 1.122 -1.131 -1.241
H 0.734 1.946 1.554
N 0.413 3.916 0.783
C 1.415 -3.251 0.364
C 0.552 -2.186 0.586
H -1.425 2.686 -2.693
H -1.878 -0.049 -2.234

Structure: OC[C@H](/N=C/c1cncnc1)c1c[nH]nn1

39
C13H18Cl2N4O2
H 2.703 -0.605 -1.178
H -1.533 -0.320 -1.398
H 2.392 3.628 2.305
Cl -0.880 0.362 3.388
H -1.768 -1.095 0.791
H 3.419 2.406 1.534
H 1.438 3.876 0.212
C -1.908 -2.983 -1.777
C -1.126 -1.732 0.186
H -3.121 2.429 2.552
H 1.629 -1.689 -3.152
C -2.108 2.582 2.234
N 0.487 0.744 -0.001
C -0.715 -2.135 -2.166
C -0.737 -1.016 -1.122
Cl -2.433 4.946 0.807
C 1.780 -1.172 -1.059
C 2.444 2.888 1.502
N 1.484 0.790 0.726
H 0.626 0.372 -1.992
C 1.632 -2.192 -2.175
C 0.579 -0.244 -1.086
H -0.244 -1.952 0.786
H 2.450 -2.907 -2.163
H -1.244 -3.901 0.063
H -2.819 -3.140 0.207
N -0.273 3.512 1.263
C -1.833 -3.040 -0.243
H -0.763 -1.748 -3.191
H 1.839 -1.691 -0.101
H -2.818 -2.475 -2.102
N 0.077 2.388 1.935
O 2.315 3.473 0.235
C 1.395 1.814 1.781
O 0.443 -2.946 -2.026
C -1.006 1.805 2.498
H 1.645 1.309 2.714
C -1.575 3.625 1.461
H -1.877 -3.964 -2.248

Structure: OC[C@H](/N=N/[C@H]1CCO[C@H]2CCC[C@@H]12)n1nc(Cl)cc1Cl

39
C13H18Cl2N4O2
Cl -2.484 -0.608 4.287
H 4.396 1.755 -1.613
N -2.947 -0.370 1.707
H 0.298 -0.914 -2.241
C 3.200 1.528 0.206
C 1.476 0.456 -1.036
N -2.803 0.558 0.728
H 4.627 0.231 -0.774
H 2.628 0.776 -2.857
N -1.718 -0.214 -1.322
O -3.534 -2.169 -0.332
H 3.844 1.527 1.083
C -2.974 0.190 -0.661
H 1.237 1.035 1.070
H 1.801 -2.387 -0.997
H -4.925 -0.626 -0.354
O 2.473 -0.609 0.907
Cl -1.823 2.984 0.195
C 1.997 0.627 0.393
H -3.328 1.071 -1.197
H 0.610 -1.215 1.559
H -1.530 2.196 3.241
C -1.967 1.501 2.549
C 0.489 -0.699 -1.187
C 1.446 -1.585 0.956
C 2.756 0.311 -1.881
N -0.762 -0.280 -0.546
H -3.375 -2.037 0.611
C -2.191 1.666 1.204
C -2.462 0.210 2.790
H 0.964 1.382 -1.314
H -4.161 -1.064 -1.892
H 2.982 -0.740 -2.055
H 0.168 -2.677 -0.398
H 2.849 2.548 0.039
C -3.989 -0.938 -0.825
C 3.884 0.974 -1.054
C 0.974 -1.942 -0.443
H 1.874 -2.453 1.453

Structure: OC[C@H](/N=N/[C@@H]1CCO[C@H]2CCC[C@@H]12)n1nc(Cl)cc1Cl